Bonds broken and formed, calculated (gas phase, 298.15 K, bond dissociation enthalpies in kJ/mol, from a machine-learned potential, ±2 kJ/mol):

CC(=O)NCC=CCCc1ccccc1 + hydrogen sulfide (S) -> SCc1ccccc1 + CC=CCNC(C)=O
Broken: C-C in CC(=O)NCC=CCCc1ccccc1 275.8, S-H in hydrogen sulfide (S) 380.5
Formed: C-S in SCc1ccccc1 260.7, C-H in CC=CCNC(C)=O 366.5
ΔH = 656.3 - 627.2 = 29.1 kJ/mol

CC(=O)NCC=CCF + methane (C) -> fluoromethane (CF) + CC=CCNC(C)=O
Broken: F-C in CC(=O)NCC=CCF 408.3, C-H in methane (C) 438.0
Formed: F-C in fluoromethane (CF) 461.5, C-H in CC=CCNC(C)=O 366.5
ΔH = 846.3 - 828.0 = 18.3 kJ/mol

CC(=O)NCC=CCN(C)C + hydrogen sulfide (S) -> CC(=O)NS + CC=CCN(C)C
Broken: N-C in CC(=O)NCC=CCN(C)C 339.9, S-H in hydrogen sulfide (S) 380.5
Formed: N-S in CC(=O)NS 303.6, C-H in CC=CCN(C)C 365.4
ΔH = 720.4 - 669.0 = 51.4 kJ/mol

CC(=O)NCC=CCS + chloromethane (CCl) -> CCNC(C)=O + SCC=CCl
Broken: C-C in CC(=O)NCC=CCS 398.0, C-Cl in chloromethane (CCl) 349.7
Formed: C-C in CCNC(C)=O 349.8, C-Cl in SCC=CCl 399.3
ΔH = 747.7 - 749.1 = -1.4 kJ/mol

CC(=O)OCC=CCBr + hydrogen peroxide (OO) -> OCBr + CC(=O)OCC=CO
Broken: C-C in CC(=O)OCC=CCBr 423.6, O-O in hydrogen peroxide (OO) 209.5
Formed: C-O in OCBr 397.4, C-O in CC(=O)OCC=CO 479.7
ΔH = 633.1 - 877.1 = -244.0 kJ/mol